# Enthalpies of isomers, computed (gas phase, 298.15 K)

## C9H10F3N3O6 (±0.3 kcal/mol)

isomer	ΔH relative to the lowest isomer listed (kcal/mol)
COC(=O)[C@@H](O[C@H](O)c1ncnnc1OC)OC(F)(F)F	0.0
COC(=O)[C@@H](O[C@@H](O)c1ncnnc1OC)OC(F)(F)F	0.8

## C14H15NS (±0.3 kcal/mol)

isomer	ΔH relative to the lowest isomer listed (kcal/mol)
C=C[C@@H](S)C[C@H](C=C)c1ccc(C#N)cc1	0.0
C=C[C@@H](S)C[C@@H](C=C)c1ccc(C#N)cc1	0.2

## C9H10OS2 (±0.2 kcal/mol)

isomer	ΔH relative to the lowest isomer listed (kcal/mol)
C[S@@](=O)/C=C/c1cccc(S)c1	0.0
C[S@@](=O)/C=C\c1cccc(S)c1	3.4

## C9H9F3N2O (±0.7 kcal/mol)

isomer	ΔH relative to the lowest isomer listed (kcal/mol)
FC(F)(F)O[C@@H]1CNc2ncccc2C1	0.0
FC(F)(F)O[C@@H]1CCNc2cccnc21	5.3
CC(=O)Cn1cncc1/C=C/C(F)(F)F	22.4